## Bond lengths and angles, computed (isolated molecules, atoms numbered as in the SMILES, hydrogens last)

### C=C(C)C[C@H](Cl)C(=O)O

bond: length (Å)
C1=C2: 1.334
C2-C3: 1.500
C2-C4: 1.506
C4-C5: 1.526
C5-Cl6: 1.785
C5-C7: 1.513
C7=O8: 1.202
C7-O9: 1.341

angle: value (degrees)
C1-C2-C3: 122.4
C1-C2-C4: 120.6
C3-C2-C4: 117.0
C2-C4-C5: 112.0
C4-C5-Cl6: 110.1
C4-C5-C7: 111.6
Cl6-C5-C7: 109.8
C5-C7-O8: 123.6
C5-C7-O9: 112.6
O8-C7-O9: 123.8

### OC1COOC1

bond: length (Å)
O1-C2: 1.412
C2-C3: 1.523
C3-O4: 1.420
O4-O5: 1.459
O5-C6: 1.424
C6-C2: 1.539

angle: value (degrees)
O1-C2-C3: 113.3
O1-C2-C6: 112.3
C3-C2-C6: 100.4
C2-C3-O4: 103.5
C3-O4-O5: 100.4
O4-O5-C6: 102.9
O5-C6-C2: 106.1

### CC(=O)OOC(=O)CN

bond: length (Å)
C1-C2: 1.498
C2=O3: 1.191
C2-O4: 1.379
O4-O5: 1.432
O5-C6: 1.372
C6=O7: 1.192
C6-C8: 1.519
C8-N9: 1.443

angle: value (degrees)
C1-C2-O3: 128.0
C1-C2-O4: 107.9
O3-C2-O4: 124.1
C2-O4-O5: 110.1
O4-O5-C6: 110.5
O5-C6-O7: 124.7
O5-C6-C8: 108.1
O7-C6-C8: 127.3
C6-C8-N9: 114.2

### O=C(CS)NCF

bond: length (Å)
O1=C2: 1.213
C2-C3: 1.521
C3-S4: 1.809
C2-N5: 1.364
N5-C6: 1.415
C6-F7: 1.387

angle: value (degrees)
O1-C2-C3: 119.8
O1-C2-N5: 123.6
C3-C2-N5: 116.6
C2-C3-S4: 118.1
C2-N5-C6: 121.3
N5-C6-F7: 110.9

### CC[C@H]1CCC[C@H](N)O1

bond: length (Å)
C1-C2: 1.521
C2-C3: 1.515
C3-C4: 1.520
C4-C5: 1.524
C5-C6: 1.525
C6-C7: 1.522
C7-N8: 1.440
C7-O9: 1.433
O9-C3: 1.423

angle: value (degrees)
C1-C2-C3: 112.8
C2-C3-C4: 113.1
C2-C3-O9: 106.9
C4-C3-O9: 110.7
C3-C4-C5: 110.2
C4-C5-C6: 109.5
C5-C6-C7: 111.2
C6-C7-N8: 110.9
C6-C7-O9: 110.3
N8-C7-O9: 114.6
C7-O9-C3: 114.7

### O=CNC[C@H]1CC[C@@H]2CCNC[C@H]21

bond: length (Å)
O1=C2: 1.215
C2-N3: 1.352
N3-C4: 1.451
C4-C5: 1.526
C5-C6: 1.557
C6-C7: 1.539
C7-C8: 1.520
C8-C9: 1.517
C9-C10: 1.524
C10-N11: 1.461
N11-C12: 1.465
C12-C13: 1.518
C13-C5: 1.540
C13-C8: 1.527

angle: value (degrees)
O1-C2-N3: 125.2
C2-N3-C4: 123.8
N3-C4-C5: 113.0
C4-C5-C6: 109.9
C4-C5-C13: 115.1
C6-C5-C13: 103.9
C5-C6-C7: 106.6
C6-C7-C8: 103.0
C7-C8-C9: 119.0
C7-C8-C13: 102.0
C9-C8-C13: 110.8
C8-C9-C10: 108.8
C9-C10-N11: 109.9
C10-N11-C12: 112.4